Bond dissociation enthalpy by substituent, calculated (isolated molecules, 298.15 K, ±0.5 kcal/mol)

substituent	molecule	product	bond dissociation enthalpy (kcal/mol)
carboxy	O=C(O)COC(=O)NCCO	O=C(O)COC(=O)[N]CCO + [H]	108.6
fluoro	O=C(NCCO)OCF	O=C([N]CCO)OCF + [H]	108.7
methylthio	CSCOC(=O)NCCO	CSCOC(=O)[N]CCO + [H]	107.6
vinyl	C=CCOC(=O)NCCO	C=CCOC(=O)[N]CCO + [H]	107.5
nitro	O=C(NCCO)OC[N+](=O)[O-]	O=C([N]CCO)OC[N+](=O)[O-] + [H]	110.1
isopropyl	CC(C)COC(=O)NCCO	CC(C)COC(=O)[N]CCO + [H]	107.3
acetyl	CC(=O)COC(=O)NCCO	CC(=O)COC(=O)[N]CCO + [H]	107.6
dimethylamino	CN(C)COC(=O)NCCO	CN(C)COC(=O)[N]CCO + [H]	107.4
acetoxy	CC(=O)OCOC(=O)NCCO	CC(=O)OCOC(=O)[N]CCO + [H]	108.9
hydroxymethyl	O=C(NCCO)OCCO	O=C([N]CCO)OCCO + [H]	107.6
hydroxy	O=C(NCCO)OCO	O=C([N]CCO)OCO + [H]	108.6
benzyl	O=C(NCCO)OCCc1ccccc1	O=C([N]CCO)OCCc1ccccc1 + [H]	108.8

substituent	molecule	product	bond dissociation enthalpy (kcal/mol)
aminomethyl	CC(=O)NC(N)C(=O)OCCN	CC(=O)NC([NH])C(=O)OCCN + [H]	101.3
vinyl	C=CCOC(=O)C(N)NC(C)=O	C=CCOC(=O)C([NH])NC(C)=O + [H]	101.1
methoxycarbonyl	COC(=O)COC(=O)C(N)NC(C)=O	COC(=O)COC(=O)C([NH])NC(C)=O + [H]	101.0
methylsulfonyl	CC(=O)NC(N)C(=O)OCS(C)(=O)=O	CC(=O)NC([NH])C(=O)OCS(C)(=O)=O + [H]	103.4
cyano	CC(=O)NC(N)C(=O)OCC#N	CC(=O)NC([NH])C(=O)OCC#N + [H]	102.4
carbamoyl	CC(=O)NC(N)C(=O)OCC(N)=O	CC(=O)NC([NH])C(=O)OCC(N)=O + [H]	102.3
ethynyl	C#CCOC(=O)C(N)NC(C)=O	C#CCOC(=O)C([NH])NC(C)=O + [H]	100.9
dimethylamino	CC(=O)NC(N)C(=O)OCN(C)C	CC(=O)NC([NH])C(=O)OCN(C)C + [H]	103.3
chloro	CC(=O)NC(N)C(=O)OCCl	CC(=O)NC([NH])C(=O)OCCl + [H]	102.6
amino	CC(=O)NC(N)C(=O)OCN	CC(=O)NC([NH])C(=O)OCN + [H]	102.1
isopropyl	CC(=O)NC(N)C(=O)OCC(C)C	CC(=O)NC([NH])C(=O)OCC(C)C + [H]	102.7
mercapto	CC(=O)NC(N)C(=O)OCS	CC(=O)NC([NH])C(=O)OCS + [H]	102.5

substituent	molecule	product	bond dissociation enthalpy (kcal/mol)
methyl	Cc1cscc1F	Cc1cs[c]c1F + [H]	120.0
ethyl	CCc1cscc1F	CCc1cs[c]c1F + [H]	120.0
trifluoromethyl	Fc1cscc1C(F)(F)F	Fc1[c]scc1C(F)(F)F + [H]	120.8
methylsulfonyl	CS(=O)(=O)c1cscc1F	CS(=O)(=O)c1cs[c]c1F + [H]	120.4
carbamoyl	NC(=O)c1cscc1F	NC(=O)c1cs[c]c1F + [H]	120.1
benzyl	Fc1cscc1Cc1ccccc1	Fc1[c]scc1Cc1ccccc1 + [H]	119.8
vinyl	C=Cc1cscc1F	C=Cc1cs[c]c1F + [H]	120.1
nitro	O=[N+]([O-])c1cscc1F	O=[N+]([O-])c1cs[c]c1F + [H]	120.6
acetyl	CC(=O)c1cscc1F	CC(=O)c1cs[c]c1F + [H]	120.1
phenyl	Fc1cscc1-c1ccccc1	Fc1[c]scc1-c1ccccc1 + [H]	120.1
ethynyl	C#Cc1cscc1F	C#Cc1cs[c]c1F + [H]	120.4
methoxy	COc1cscc1F	COc1cs[c]c1F + [H]	119.9